# Isomers (calculated, gas phase, 298.15 K, from a machine-learned potential, ±0.013 eV)

## C4H8BrNO2

isomer: ΔH relative to the lowest isomer listed (eV)
C[C@H](CBr)C[N+](=O)[O-]: 3.283
CN(CO)C(=O)CBr: 0.821
CCNC(=O)OCBr: 0.402
CC(=O)O[C@H](N)CBr: 0.282
NC[C@H](CBr)C(=O)O: 0.223
CCOC(=O)NCBr: 0.211
CC(=O)NC[C@H](O)Br: 0.194
NC(=O)CC[C@H](O)Br: 0.000

## C8H12OS2

CS[C@@H]1C=C[C@H]([S@](C)=O)C=C1: 0.036
CS[C@@H]1C=C[C@@H]([S@](C)=O)C=C1: 0.000